**Computed reaction enthalpies from bond strengths (isolated molecules, 298.15 K, bond dissociation enthalpies in kcal/mol, ±0.6 kcal/mol)**

CC(=O)CCC(=O)ON=COC(F)(F)F + Br -> CC(=O)CCC(=O)Br + ON=COC(F)(F)F; broken C-O in CC(=O)CCC(=O)ON=COC(F)(F)F 77.6, Br-H in Br 87.2; formed C-Br in CC(=O)CCC(=O)Br 70.1, O-H in ON=COC(F)(F)F 88.6; ΔH 164.8 - 158.7 = 6.1 kcal/mol

CC(=O)OC=NOC(=O)CCC#N + N -> CC(=O)ON + C=NOC(=O)CCC#N; broken O-C in CC(=O)OC=NOC(=O)CCC#N 96.8, N-H in N 107.2; formed O-N in CC(=O)ON 57.0, C-H in C=NOC(=O)CCC#N 105.2; ΔH 204.0 - 162.2 = 41.8 kcal/mol

CC(=O)OC=NOC(=O)Cc1ccncc1 + C -> CCc1ccncc1 + CC(=O)OC=NOC=O; broken C-C in CC(=O)OC=NOC(=O)Cc1ccncc1 79.4, C-H in C 104.7; formed C-C in CCc1ccncc1 78.6, C-H in CC(=O)OC=NOC=O 99.0; ΔH 184.1 - 177.6 = 6.5 kcal/mol